# Computed electron affinities of radicals (isolated molecules, 298.15 K, ±2 kJ/mol)

| radical | anion | electron affinity (kJ/mol) |
| --- | --- | --- |
| C=CC(CC[O])SC#N | C=CC(CC[O-])SC#N | 240 |
| [C]#CN1CCN(N(C)C)CC1 | [C-]#CN1CCN(N(C)C)CC1 | 198 |
| [CH2]C(=O)NC(C)(C)Cc1ccccc1 | [CH2-]C(=O)NC(C)(C)Cc1ccccc1 | 167 |
| CC(=O)[N]C(C)(C)Cc1ccccc1 | CC(=O)[N-]C(C)(C)Cc1ccccc1 | 275 |
| [CH2]C(=O)C(NC(=O)c1ccccc1)N(C)C | [CH2-]C(=O)C(NC(=O)c1ccccc1)N(C)C | 239 |
| CC(=O)[C](NC(=O)c1ccccc1)N(C)C | CC(=O)[C-](NC(=O)c1ccccc1)N(C)C | 186 |
| CC(=O)C([N]C(=O)c1ccccc1)N(C)C | CC(=O)C([N-]C(=O)c1ccccc1)N(C)C | 313 |
| CC(C[O])CCCc1ccccc1 | CC(C[O-])CCCc1ccccc1 | 193 |